Enthalpies of homolysis, calculated (isolated molecules, 298.15 K, from a machine-learned potential, ±0.02 eV)

**COC(=O)c1cnc(SC)nc1**

{"bond": "C-C", "radicals_formed": "CO[C]=O + CSc1nc[c]cn1", "enthalpy_of_homolysis_ev": 4.755}
{"bond": "C-H", "radicals_formed": "COC(=O)c1[c]nc(SC)nc1 + [H] (hydrogen atom)", "enthalpy_of_homolysis_ev": 4.664}
{"bond": "C-O", "radicals_formed": "C[O] (methoxy radical) + CSc1ncc([C]=O)cn1", "enthalpy_of_homolysis_ev": 4.389}
{"bond": "C-H", "radicals_formed": "[CH2]OC(=O)c1cnc(SC)nc1 + [H] (hydrogen atom)", "enthalpy_of_homolysis_ev": 4.316}
{"bond": "C-H", "radicals_formed": "[CH2]Sc1ncc(C(=O)OC)cn1 + [H] (hydrogen atom)", "enthalpy_of_homolysis_ev": 4.127}
{"bond": "C-O", "radicals_formed": "[CH3] (methyl radical) + CSc1ncc(C([O])=O)cn1", "enthalpy_of_homolysis_ev": 3.873}
{"bond": "C-S", "radicals_formed": "COC(=O)c1cn[c]nc1 + C[S]", "enthalpy_of_homolysis_ev": 3.806}
{"bond": "C-S", "radicals_formed": "COC(=O)c1cnc([S])nc1 + [CH3] (methyl radical)", "enthalpy_of_homolysis_ev": 3.365}

**O=C(O)CC(Cl)CCCc1ccccc1**

{"bond": "C-H", "radicals_formed": "O=C(O)CC(Cl)CCCc1[c]cccc1 + [H] (hydrogen atom)", "enthalpy_of_homolysis_ev": 4.889}
{"bond": "C-H", "radicals_formed": "O=C(O)CC(Cl)CCCc1cc[c]cc1 + [H] (hydrogen atom)", "enthalpy_of_homolysis_ev": 4.886}
{"bond": "C-H", "radicals_formed": "O=C(O)CC(Cl)CCCc1c[c]ccc1 + [H] (hydrogen atom)", "enthalpy_of_homolysis_ev": 4.872}
{"bond": "O-H", "radicals_formed": "[O]C(=O)CC(Cl)CCCc1ccccc1 + [H] (hydrogen atom)", "enthalpy_of_homolysis_ev": 4.784}
{"bond": "C-O", "radicals_formed": "O=[C]CC(Cl)CCCc1ccccc1 + [OH] (hydroxyl radical)", "enthalpy_of_homolysis_ev": 4.757}
{"bond": "C-C", "radicals_formed": "[CH2]CCC(Cl)CC(=O)O + [c]1ccccc1 (phenyl radical)", "enthalpy_of_homolysis_ev": 4.458}
{"bond": "C-H", "radicals_formed": "O=C(O)CC(Cl)C[CH]Cc1ccccc1 + [H] (hydrogen atom)", "enthalpy_of_homolysis_ev": 4.304}
{"bond": "C-H", "radicals_formed": "O=C(O)CC(Cl)[CH]CCc1ccccc1 + [H] (hydrogen atom)", "enthalpy_of_homolysis_ev": 4.290}
{"bond": "C-H", "radicals_formed": "O=C(O)C[C](Cl)CCCc1ccccc1 + [H] (hydrogen atom)", "enthalpy_of_homolysis_ev": 4.171}
{"bond": "C-H", "radicals_formed": "O=C(O)[CH]C(Cl)CCCc1ccccc1 + [H] (hydrogen atom)", "enthalpy_of_homolysis_ev": 4.103}
{"bond": "C-C", "radicals_formed": "O=[C]O + [CH2]C(Cl)CCCc1ccccc1", "enthalpy_of_homolysis_ev": 4.000}
{"bond": "C-C", "radicals_formed": "[CH2]C(Cl)CC(=O)O + [CH2]Cc1ccccc1", "enthalpy_of_homolysis_ev": 3.937}
{"bond": "C-C", "radicals_formed": "O=C(O)C[CH]Cl + [CH2]CCc1ccccc1", "enthalpy_of_homolysis_ev": 3.876}
{"bond": "C-H", "radicals_formed": "O=C(O)CC(Cl)CC[CH]c1ccccc1 + [H] (hydrogen atom)", "enthalpy_of_homolysis_ev": 3.837}
{"bond": "C-Cl", "radicals_formed": "O=C(O)C[CH]CCCc1ccccc1 + [Cl] (chlorine atom)", "enthalpy_of_homolysis_ev": 3.688}
{"bond": "C-C", "radicals_formed": "[CH2]C(=O)O + Cl[CH]CCCc1ccccc1", "enthalpy_of_homolysis_ev": 3.642}
{"bond": "C-C", "radicals_formed": "[CH2]CC(Cl)CC(=O)O + [CH2]c1ccccc1 (benzyl radical)", "enthalpy_of_homolysis_ev": 3.387}